## Tautomers, calculated (gas phase, 298.15 K, from a machine-learned potential, ±1.4 kJ/mol)

tautomer A	tautomer B	ΔH (A to B) (kJ/mol)	ΔG (A to B) (kJ/mol)	B at equilibrium (%)
CC(=O)c1cccc(OCBr)c1	C=C(O)c1cccc(OCBr)c1	51	53	<1
NC=CC=CBr	N=CCC=CBr	24	22	<1
C=CCCC(N)=O	C=CCCC(=N)O	49	53	<1
C=CCCC(N)=O	C=CCC=C(N)O	95	99	<1